Computed enthalpies of isomers (isolated molecules, 298.15 K, from a machine-learned potential, ±0.2 kcal/mol):

C5H8N2O:

isomer	relative enthalpy (kcal/mol)
NCC#CCC(N)=O	0.0
N#CCO/C=C/CN	9.7
COC/C=N/CC#N	11.3

C11H9NO2:

isomer	relative enthalpy (kcal/mol)
C#C/C(C)=C\c1ccc([N+](=O)[O-])cc1	0.0
C#C/C(C)=C/c1ccc([N+](=O)[O-])cc1	1.5

C8H14N2OS2:

isomer	relative enthalpy (kcal/mol)
C1CC[C@]23NCS[C@H]2SO[C@@H]3NC1	0.0
C1CC[C@]23NCS[C@H]2SO[C@H]3NC1	2.3
C1CC[C@]23NCS[C@@H]2SO[C@@H]3NC1	14.8
C1CC[C@]23NCS[C@@H]2SO[C@H]3NC1	25.4